Proton affinities, computed (gas phase, 298.15 K, from a machine-learned potential, ±1.9 kJ/mol)

O=CNCC(=O)O:

ion formed	atom	proton affinity (kJ/mol)
O=C(O)CNC=[OH+]	O	860

C#CC(N)C(=O)O:

ion formed	atom	proton affinity (kJ/mol)
C#CC([NH3+])C(=O)O	N	887
C#CC(N)C(O)=[OH+]	O	831

C=CCC(N)C(=O)O:

ion formed	atom	proton affinity (kJ/mol)
C=CCC([NH3+])C(=O)O	N	916

C=CNC(O)C(=O)O:

ion formed	atom	proton affinity (kJ/mol)
C=C[NH2+]C(O)C(=O)O	N	871
C=CNC(O)C(O)=[OH+]	O	812
C=CNC(O)C(=O)[OH2+]	O	724